**Isomers (computed, gas phase, 298.15 K)**

C8H9NO4 (±2 kJ/mol):

{"isomer": "COCOc1cccc([N+](=O)[O-])c1", "enthalpy_above_the_lowest_of_these_kj_per_mol": 387}
{"isomer": "O=[N+]([O-])COCOc1ccccc1", "enthalpy_above_the_lowest_of_these_kj_per_mol": 385}
{"isomer": "O=[N+]([O-])c1cccc(OCCO)c1", "enthalpy_above_the_lowest_of_these_kj_per_mol": 364}
{"isomer": "C#CC/C=N\\OC(=O)CCC(=O)O", "enthalpy_above_the_lowest_of_these_kj_per_mol": 310}
{"isomer": "O=[N+]([O-])c1ccc(CC(O)O)cc1", "enthalpy_above_the_lowest_of_these_kj_per_mol": 295}
{"isomer": "COC(=O)c1cc(CC(C)=O)on1", "enthalpy_above_the_lowest_of_these_kj_per_mol": 192}
{"isomer": "C=C/C=C(\\C(N)=O)C(=O)C(=O)OC", "enthalpy_above_the_lowest_of_these_kj_per_mol": 121}
{"isomer": "CC(=O)Nc1ccc(OC(C)=O)o1", "enthalpy_above_the_lowest_of_these_kj_per_mol": 66}
{"isomer": "CC(=O)Oc1ccc(OC(C)=O)[nH]1", "enthalpy_above_the_lowest_of_these_kj_per_mol": 54}
{"isomer": "CC(=O)CC(=O)OC(=O)CCC#N", "enthalpy_above_the_lowest_of_these_kj_per_mol": 40}
{"isomer": "N#CCCC(=O)/C=C(\\O)CC(=O)O", "enthalpy_above_the_lowest_of_these_kj_per_mol": 31}
{"isomer": "NC(=O)[C@H](Cc1ccco1)C(=O)O", "enthalpy_above_the_lowest_of_these_kj_per_mol": 0}

C11H13NO3 (±3 kJ/mol):

{"isomer": "COCC(=O)/C=C(\\O)c1ccc(N)cc1", "enthalpy_above_the_lowest_of_these_kj_per_mol": 151}
{"isomer": "CC(=O)O/C=C/[C@H](O)c1ccc(N)cc1", "enthalpy_above_the_lowest_of_these_kj_per_mol": 139}
{"isomer": "C[C@H](Cc1ccncc1)OC(=O)CC=O", "enthalpy_above_the_lowest_of_these_kj_per_mol": 117}
{"isomer": "COc1cccc(C(=O)CNC(C)=O)c1", "enthalpy_above_the_lowest_of_these_kj_per_mol": 102}
{"isomer": "CC(=O)O[C@H](CC(N)=O)c1ccccc1", "enthalpy_above_the_lowest_of_these_kj_per_mol": 12}
{"isomer": "CC(=O)NCc1cccc(CC(=O)O)c1", "enthalpy_above_the_lowest_of_these_kj_per_mol": 0}

C11H13NO3S (±1.1 kJ/mol):

{"isomer": "O=C(/C=C/[C@@]12CC[C@H]1CC2)[C@]1([N+](=O)[O-])CS1", "enthalpy_above_the_lowest_of_these_kj_per_mol": 185}
{"isomer": "O=C(/C=C\\[C@@]12CC[C@@H]1CC2)[C@]1([N+](=O)[O-])CS1", "enthalpy_above_the_lowest_of_these_kj_per_mol": 9}
{"isomer": "O=C(/C=C/[C@@]12CC[C@@H]1CC2)[C@]1([N+](=O)[O-])CS1", "enthalpy_above_the_lowest_of_these_kj_per_mol": 0}

C10H19ClN4O2SSi (±1.2 kJ/mol):

{"isomer": "CC[Si@](C)(/C=C(/C[C@@H](O)Cl)c1nnns1)CNOC", "enthalpy_above_the_lowest_of_these_kj_per_mol": 15}
{"isomer": "CC[Si@](C)(/C=C(\\C[C@H](O)Cl)c1nnns1)CNOC", "enthalpy_above_the_lowest_of_these_kj_per_mol": 2}
{"isomer": "CC[Si@](C)(/C=C(/C[C@H](O)Cl)c1nnns1)CNOC", "enthalpy_above_the_lowest_of_these_kj_per_mol": 1}
{"isomer": "CC[Si@](C)(/C=C(\\C[C@@H](O)Cl)c1nnns1)CNOC", "enthalpy_above_the_lowest_of_these_kj_per_mol": 0}

C5H7FO2 (±1.5 kJ/mol):

{"isomer": "C=C[C@H](O)O/C=C\\F", "enthalpy_above_the_lowest_of_these_kj_per_mol": 139}
{"isomer": "C=CCC(=O)OCF", "enthalpy_above_the_lowest_of_these_kj_per_mol": 3}
{"isomer": "CC(=O)C[C@H](F)C=O", "enthalpy_above_the_lowest_of_these_kj_per_mol": 0}

C6H10O3S (±0.8 kJ/mol):

{"isomer": "CS[C@H](O)/C=C\\C(=O)CO", "enthalpy_above_the_lowest_of_these_kj_per_mol": 7}
{"isomer": "CS[C@H](O)/C=C/C(=O)CO", "enthalpy_above_the_lowest_of_these_kj_per_mol": 0}

C18H20N4O2 (±4 kJ/mol):

{"isomer": "CCO[C@](O)(c1cc[nH]c1)c1ccccc1CCc1cnnnc1", "enthalpy_above_the_lowest_of_these_kj_per_mol": 241}
{"isomer": "NC(=O)[C@H]1CCc2cncc(/C=C\\[C@H]3CNc4ccoc43)c2NC1", "enthalpy_above_the_lowest_of_these_kj_per_mol": 157}
{"isomer": "C=CN(C(=O)Nc1cccnn1)c1c(C=O)cccc1C(C)(C)C", "enthalpy_above_the_lowest_of_these_kj_per_mol": 138}
{"isomer": "CCOc1cccc(N[C@H](C#N)c2cnc3c(c2)C[C@H](N)OC3)c1", "enthalpy_above_the_lowest_of_these_kj_per_mol": 120}
{"isomer": "NCc1ccccc1C(=O)N[C@H]1C[C@H]2CCO[C@H]2c2cncnc21", "enthalpy_above_the_lowest_of_these_kj_per_mol": 0}

C11H15F3OS (±1.1 kJ/mol):

{"isomer": "FC(F)(F)[C@H]1S[C@H]2[C@H]1CCC[C@@H]1CCO[C@H]12", "enthalpy_above_the_lowest_of_these_kj_per_mol": 33}
{"isomer": "FC(F)(F)[C@H]1S[C@H]2[C@H]1CCC[C@H]1CCO[C@@H]12", "enthalpy_above_the_lowest_of_these_kj_per_mol": 17}
{"isomer": "FC(F)(F)[C@H]1S[C@H]2[C@H]1CCC[C@H]1CCO[C@H]12", "enthalpy_above_the_lowest_of_these_kj_per_mol": 7}
{"isomer": "FC(F)(F)[C@H]1S[C@H]2[C@H]1CCC[C@@H]1CCO[C@@H]12", "enthalpy_above_the_lowest_of_these_kj_per_mol": 0}